Relaxed molecules, calculated positions (Å). Atoms in the order of the SMILES, hydrogens last

**Nc1ccc([C@@H](CC=O)CCO)cc1**

atom x y z
N1 -4.393 1.520 1.279
C2 -3.142 1.034 0.883
C3 -3.031 0.095 -0.140
C4 -1.781 -0.338 -0.567
C5 -0.608 0.149 0.003
C6 0.744 -0.342 -0.460
C7 1.614 0.824 -0.938
C8 2.591 0.512 -2.034
O9 2.698 -0.553 -2.599
C10 1.419 -1.160 0.649
C11 2.727 -1.827 0.253
O12 2.567 -2.767 -0.789
C13 -0.730 1.092 1.026
C14 -1.972 1.532 1.461
H15 -4.419 1.857 2.226
H16 -5.152 0.883 1.101
H17 -3.926 -0.299 -0.605
H18 -1.719 -1.072 -1.360
H19 0.577 -1.003 -1.313
H20 0.988 1.631 -1.336
H21 2.176 1.281 -0.117
H22 3.227 1.359 -2.343
H23 1.600 -0.510 1.511
H24 0.723 -1.936 0.972
H25 3.118 -2.376 1.109
H26 3.481 -1.077 -0.015
H27 2.506 -2.268 -1.611
H28 0.158 1.492 1.501
H29 -2.039 2.268 2.252

**O=C(CC1CC1)O/N=C/[C@@H]1CO1**

atom x y z
O1 1.819 -0.103 0.443
C2 0.801 0.357 0.029
C3 0.462 1.820 -0.114
C4 1.391 2.694 0.675
C5 1.079 2.968 2.115
C6 0.921 4.058 1.088
O7 -0.267 -0.382 -0.426
N8 -0.024 -1.770 -0.378
C9 -1.063 -2.384 -0.784
C10 -1.025 -3.854 -0.829
C11 -1.823 -4.572 -1.826
O12 -2.258 -4.489 -0.472
H13 0.502 2.057 -1.181
H14 -0.573 1.970 0.196
H15 2.437 2.590 0.426
H16 1.902 3.037 2.808
H17 0.179 2.529 2.521
H18 1.638 4.865 1.090
H19 -0.083 4.345 0.812
H20 -1.970 -1.868 -1.086
H21 -0.132 -4.313 -0.429
H22 -1.496 -5.551 -2.146
H23 -2.419 -4.007 -2.532

**FC(F)(F)O[C@@H]1CC[C@@H]1c1cccs1**

atom x y z
F1 -3.234 0.683 0.975
C2 -2.193 1.290 1.559
F3 -2.219 1.011 2.849
F4 -2.395 2.607 1.413
O5 -1.019 0.891 1.062
C6 -0.866 1.059 -0.347
C7 -1.414 -0.019 -1.284
C8 -0.119 0.148 -2.110
C9 0.565 0.777 -0.867
C10 1.336 -0.198 -0.040
C11 1.364 -1.565 -0.101
C12 2.193 -2.152 0.894
C13 2.783 -1.218 1.695
S14 2.330 0.368 1.245
H15 -1.189 2.060 -0.631
H16 -2.371 0.169 -1.763
H17 -1.439 -0.980 -0.773
H18 -0.234 0.879 -2.907
H19 0.341 -0.749 -2.515
H20 1.160 1.671 -1.045
H21 0.812 -2.140 -0.831
H22 2.346 -3.214 1.005
H23 3.461 -1.377 2.518

**C[S@@](=O)[C@H]1NC(=O)[C@H]1C1CC1**

atom x y z
C1 -1.083 3.017 -0.207
S2 0.231 1.790 -0.192
O3 1.277 2.301 0.727
C4 -0.692 0.572 0.794
N5 -1.792 -0.069 0.098
C6 -1.266 -1.343 0.176
O7 -1.684 -2.408 -0.180
C8 -0.005 -0.823 0.891
C9 1.316 -1.035 0.212
C10 1.623 -2.382 -0.381
C11 1.386 -1.202 -1.280
H12 -1.939 2.631 -0.759
H13 -0.687 3.892 -0.714
H14 -1.347 3.268 0.819
H15 -0.928 1.053 1.745
H16 -2.729 0.239 -0.102
H17 0.021 -1.174 1.923
H18 2.138 -0.507 0.673
H19 0.843 -3.127 -0.339
H20 2.631 -2.752 -0.278
H21 2.229 -0.761 -1.789
H22 0.460 -1.185 -1.836

**C=CC[C@@](N)(O)c1ccc(C(F)(F)F)cc1**

atom x y z
C1 1.766 -3.239 -1.013
C2 1.059 -2.117 -1.164
C3 -0.435 -2.061 -1.106
C4 -0.943 -1.428 0.202
N5 -2.381 -1.466 0.194
O6 -0.455 -2.188 1.304
C7 -0.501 0.026 0.303
C8 0.441 0.434 1.240
C9 0.856 1.762 1.293
C10 0.326 2.685 0.404
C11 0.724 4.128 0.482
F12 0.807 4.688 -0.731
F13 1.908 4.295 1.079
F14 -0.168 4.850 1.178
C15 -0.623 2.290 -0.535
C16 -1.032 0.967 -0.582
H17 1.278 -4.196 -0.877
H18 2.846 -3.230 -1.041
H19 1.578 -1.176 -1.302
H20 -0.832 -1.479 -1.938
H21 -0.851 -3.069 -1.163
H22 -2.686 -2.431 0.198
H23 -2.737 -1.034 1.037
H24 0.438 -2.480 1.091
H25 0.840 -0.281 1.943
H26 1.588 2.074 2.024
H27 -1.036 3.015 -1.222
H28 -1.780 0.656 -1.298

**CC(=O)OCC#Cc1ccc([N+](=O)[O-])cc1**

atom x y z
C1 3.589 0.313 3.423
C2 2.437 1.110 2.893
O3 2.501 1.989 2.077
O4 1.273 0.702 3.453
C5 0.106 1.371 2.956
C6 -0.301 0.853 1.653
C7 -0.632 0.413 0.578
C8 -1.001 -0.086 -0.709
C9 -0.349 0.384 -1.854
C10 -0.702 -0.092 -3.107
C11 -1.712 -1.038 -3.195
N12 -2.096 -1.541 -4.520
O13 -1.498 -1.097 -5.489
O14 -2.989 -2.373 -4.572
C15 -2.376 -1.524 -2.080
C16 -2.015 -1.044 -0.832
H17 4.518 0.786 3.126
H18 3.540 -0.692 3.007
H19 3.526 0.230 4.504
H20 -0.663 1.181 3.698
H21 0.299 2.439 2.888
H22 0.433 1.122 -1.752
H23 -0.215 0.256 -4.003
H24 -3.155 -2.260 -2.201
H25 -2.515 -1.404 0.055